# Bond lengths and angles (computed, gas phase, atoms numbered as in the SMILES, hydrogens last)

## C[C@H]1CN[C@@H]2NCC[C@@H]21

bond,length (Å)
C1-C2,1.517
C2-C3,1.520
C3-N4,1.460
N4-C5,1.471
C5-N6,1.456
N6-C7,1.463
C7-C8,1.523
C8-C9,1.532
C9-C2,1.537
C9-C5,1.549
C1-H10,1.090
C1-H11,1.090
C1-H12,1.091
C2-H13,1.094
C3-H14,1.090
C3-H15,1.100
N4-H16,1.010
C5-H17,1.093
N6-H18,1.011
C7-H19,1.097
C7-H20,1.088
C8-H21,1.090
C8-H22,1.089
C9-H23,1.090

angle,value (degrees)
C1-C2-C3,114.7
C1-C2-C9,113.8
C3-C2-C9,102.8
C2-C3-N4,102.0
C3-N4-C5,106.9
N4-C5-N6,114.4
N4-C5-C9,104.4
N6-C5-C9,104.9
C5-N6-C7,106.3
N6-C7-C8,101.3
C7-C8-C9,102.4
C8-C9-C2,114.0
C8-C9-C5,104.5
C2-C9-C5,105.1

## C[C@H]1CN[C@H]2OCCCC[C@H]12

bond,length (Å)
C1-C2,1.517
C2-C3,1.524
C3-N4,1.461
N4-C5,1.443
C5-O6,1.423
O6-C7,1.416
C7-C8,1.529
C8-C9,1.533
C9-C10,1.537
C10-C11,1.520
C11-C2,1.527
C11-C5,1.533
C1-H12,1.090
C1-H13,1.090
C1-H14,1.091
C2-H15,1.094
C3-H16,1.098
C3-H17,1.089
N4-H18,1.009
C5-H19,1.098
C7-H20,1.098
C7-H21,1.088
C8-H22,1.093
C8-H23,1.092
C9-H24,1.091
C9-H25,1.093
C10-H26,1.093
C10-H27,1.092
C11-H28,1.095

angle,value (degrees)
C1-C2-C3,114.5
C1-C2-C11,114.3
C3-C2-C11,100.6
C2-C3-N4,102.1
C3-N4-C5,109.2
N4-C5-O6,110.4
N4-C5-C11,105.2
O6-C5-C11,110.9
C5-O6-C7,112.5
O6-C7-C8,116.1
C7-C8-C9,114.8
C8-C9-C10,115.3
C9-C10-C11,113.2
C10-C11-C2,117.3

## C[C@H]1CN[C@@H]2OCCCC[C@H]12

bond,length (Å)
C1-C2,1.522
C2-C3,1.529
C3-N4,1.462
N4-C5,1.432
C5-O6,1.430
O6-C7,1.417
C7-C8,1.516
C8-C9,1.524
C9-C10,1.530
C10-C11,1.524
C11-C2,1.549
C11-C5,1.546
C1-H12,1.091
C1-H13,1.090
C1-H14,1.090
C2-H15,1.091
C3-H16,1.090
C3-H17,1.095
N4-H18,1.011
C5-H19,1.094
C7-H20,1.097
C7-H21,1.090
C8-H22,1.092
C8-H23,1.093
C9-H24,1.095
C9-H25,1.091
C10-H26,1.093
C10-H27,1.092
C11-H28,1.093

angle,value (degrees)
C1-C2-C3,111.5
C1-C2-C11,112.1
C3-C2-C11,103.3
C2-C3-N4,101.6
C3-N4-C5,106.4
N4-C5-O6,109.7
N4-C5-C11,103.6
O6-C5-C11,113.6
C5-O6-C7,114.1
O6-C7-C8,113.2
C7-C8-C9,114.1
C8-C9-C10,113.1
C9-C10-C11,115.1
C10-C11-C2,112.3